# Geometry and vibrations of CC(=O)[C@]12CC[C@@H]1C[C@H](Br)C[C@H]2C(C)(C)C, C14H23BrO, calculated (isolated molecules, Å, at the energy minimum)

39
CC(=O)[C@]12CC[C@@H]1C[C@H](Br)C[C@H]2C(C)(C)C C14H23BrO
C 1.5496 -2.0515 -1.2942
H 0.1403 0.7401 3.0281
H -2.7090 0.8003 2.6600
O 2.5089 0.7269 -1.8665
H -1.7220 2.0850 1.9599
H -2.1314 -0.0979 -1.7783
H -1.6597 2.0116 -0.5595
H 2.5888 -1.4323 0.6435
C 0.3506 -1.0975 -1.4708
C -2.1789 1.1140 1.7598
H 2.5751 0.9920 1.3565
H -2.9186 1.2413 0.9700
H 0.5296 -0.8872 2.4708
C -0.1726 0.6652 0.3187
Br -2.0409 1.7033 -3.4363
H -0.0819 2.0908 -1.2942
C -1.2868 0.5253 -2.0633
H -2.5472 -1.4784 1.8226
H -1.1850 -2.0636 0.8823
H -0.5977 -0.9953 -3.4291
C 2.0738 0.6568 -0.7376
H 2.3331 2.4508 0.3926
H 0.5835 0.2877 -3.1212
C -0.2876 -0.1917 2.6538
C -1.8581 -1.2191 1.0170
H 0.9710 -2.1398 0.8201
H -0.9152 -0.6110 3.4414
C -1.1212 0.0679 1.3938
C 2.7396 1.4388 0.3779
C -0.1809 -0.3370 -2.6664
H -0.4971 -1.6373 -1.0438
C 0.8992 -0.2342 -0.3260
H 3.8026 1.5090 0.1646
H -2.4490 -1.1008 0.1093
H 2.4197 -1.7413 -1.8652
C -0.8266 1.3968 -0.8927
H 1.3643 -3.1125 -1.4419
H 0.3264 1.4686 0.8691
C 1.6112 -1.5437 0.1751

Vibrational wavenumbers, cm⁻¹: 51, 72, 81, 98, 152, 175, 190, 204, 213, 222, 238, 246, 275, 283, 290, 308, 328, 342, 356, 397, 400, 433, 444, 463, 496, 572, 575, 636, 649, 708, 739, 769, 831, 848, 863, 882, 913, 922, 943, 950, 959, 960, 987, 1012, 1018, 1028, 1043, 1054, 1070, 1099, 1127, 1134, 1149, 1176, 1197, 1199, 1214, 1224, 1239, 1249, 1264, 1276, 1278, 1305, 1308, 1326, 1339, 1368, 1381, 1390, 1400, 1402, 1412, 1435, 1438, 1478, 1483, 1487, 1489, 1492, 1495, 1499, 1506, 1510, 1516, 1521, 1528, 1756, 3021, 3024, 3029, 3034, 3037, 3046, 3059, 3065, 3066, 3088, 3096, 3096, 3101, 3106, 3107, 3121, 3121, 3124, 3127, 3136, 3142, 3154, 3155
Zero-point energy: 9.413 eV
Entropy at 298.15 K (vibrations below 60 cm^-1 counted as 60): 540.1 J/(mol K)
Rotational constants (GHz): 0.531, 0.304, 0.246